# Deprotonation enthalpy by substituent, computed (gas phase, 298.15 K, machine-learned potential, ±0.02 eV)

{"substituent": "4-fluorophenyl", "molecule": "CCCC(C#N)c1ccc(F)cc1", "product": "CCC[C-](C#N)c1ccc(F)cc1", "deprotonation_enthalpy_ev": 15.217}
{"substituent": "H", "molecule": "CCCCC#N", "product": "CCC[CH-]C#N", "deprotonation_enthalpy_ev": 16.269}
{"substituent": "nitro", "molecule": "CCCC(C#N)[N+](=O)[O-]", "product": "CCC[C-](C#N)[N+](=O)[O-]", "deprotonation_enthalpy_ev": 14.240}
{"substituent": "methyl", "molecule": "CCCC(C)C#N", "product": "CCC[C-](C)C#N", "deprotonation_enthalpy_ev": 16.335}
{"substituent": "formyl", "molecule": "CCCC(C#N)C=O", "product": "CCC[C-](C#N)C=O", "deprotonation_enthalpy_ev": 14.441}
{"substituent": "cyclobutyl", "molecule": "CCCC(C#N)C1CCC1", "product": "CCC[C-](C#N)C1CCC1", "deprotonation_enthalpy_ev": 16.181}

{"substituent": "cyano", "molecule": "N#CC1CCCCO1", "product": "N#C[C-]1CCCCO1", "deprotonation_enthalpy_ev": 16.316}
{"substituent": "nitro", "molecule": "O=[N+]([O-])C1CCCCO1", "product": "O=[N+]([O-])[C-]1CCCCO1", "deprotonation_enthalpy_ev": 15.630}
{"substituent": "acetyl", "molecule": "CC(=O)C1CCCCO1", "product": "CC(=O)[C-]1CCCCO1", "deprotonation_enthalpy_ev": 15.963}
{"substituent": "methylsulfonyl", "molecule": "CS(=O)(=O)C1CCCCO1", "product": "CS(=O)(=O)[C-]1CCCCO1", "deprotonation_enthalpy_ev": 16.132}
{"substituent": "methoxycarbonyl", "molecule": "COC(=O)C1CCCCO1", "product": "COC(=O)[C-]1CCCCO1", "deprotonation_enthalpy_ev": 16.146}
{"substituent": "carbamoyl", "molecule": "NC(=O)C1CCCCO1", "product": "NC(=O)[C-]1CCCCO1", "deprotonation_enthalpy_ev": 16.366}
{"substituent": "carboxy", "molecule": "O=C(O)C1CCCCO1", "product": "O=C(O)[C-]1CCCCO1", "deprotonation_enthalpy_ev": 16.075}
{"substituent": "formyl", "molecule": "O=CC1CCCCO1", "product": "O=C[C-]1CCCCO1", "deprotonation_enthalpy_ev": 15.822}

{"substituent": "2-hydroxyethyl", "molecule": "COC(=O)CC#CCCO", "product": "COC(=O)[CH-]C#CCCO", "deprotonation_enthalpy_ev": 15.172}
{"substituent": "chloromethyl", "molecule": "COC(=O)CC#CCCl", "product": "COC(=O)[CH-]C#CCCl", "deprotonation_enthalpy_ev": 14.956}
{"substituent": "fluoromethyl", "molecule": "COC(=O)CC#CCF", "product": "COC(=O)[CH-]C#CCF", "deprotonation_enthalpy_ev": 15.032}
{"substituent": "benzyl", "molecule": "COC(=O)CC#CCc1ccccc1", "product": "COC(=O)[CH-]C#CCc1ccccc1", "deprotonation_enthalpy_ev": 15.251}
{"substituent": "difluoromethyl", "molecule": "COC(=O)CC#CC(F)F", "product": "COC(=O)[CH-]C#CC(F)F", "deprotonation_enthalpy_ev": 14.804}
{"substituent": "2-oxopropyl", "molecule": "COC(=O)CC#CCC(C)=O", "product": "COC(=O)[CH-]C#CCC(C)=O", "deprotonation_enthalpy_ev": 15.125}
{"substituent": "carboxymethyl", "molecule": "COC(=O)CC#CCC(=O)O", "product": "COC(=O)[CH-]C#CCC(=O)O", "deprotonation_enthalpy_ev": 14.782}
{"substituent": "ethyl", "molecule": "CCC#CCC(=O)OC", "product": "CCC#C[CH-]C(=O)OC", "deprotonation_enthalpy_ev": 15.442}